Computed proton affinities of CC(C)(C#N)CO (gas phase, 298.15 K, from a machine-learned potential, ±1.8 kJ/mol)

ion formed: atom; proton affinity (kJ/mol)
CC(C)(C#[NH+])CO: N; 815
CC(C)(C#N)C[OH2+]: O; 758